Calculated reaction enthalpies from bond strengths (isolated molecules, 298.15 K, bond dissociation enthalpies in kJ/mol, ±2 kJ/mol):

C=CC(=O)CO + N -> NCO + C=CC=O: ΔH 45.1 kJ/mol
  broken: C-C in C=CC(=O)CO 344.2, N-H in N 448.6
  formed: C-N in NCO 368.7, C-H in C=CC=O 379.0

C=CC(=O)CSC + OO -> C=CO + CSCC(=O)O: ΔH -301.3 kJ/mol
  broken: C-C in C=CC(=O)CSC 401.4, O-O in OO 209.5
  formed: C-O in C=CO 458.8, C-O in CSCC(=O)O 453.4

C=CCC(=O)CS + N -> C=CN + CC(=O)CS: ΔH 13.4 kJ/mol
  broken: C-C in C=CCC(=O)CS 394.6, N-H in N 448.6
  formed: C-N in C=CN 427.3, C-H in CC(=O)CS 402.5

CC#CCC(=O)F + ClCl -> O=C(F)CC#CCCl + Cl: ΔH -101.2 kJ/mol
  broken: C-H in CC#CCC(=O)F 383.7, Cl-Cl in ClCl 242.0
  formed: C-Cl in O=C(F)CC#CCCl 295.8, H-Cl in Cl 431.1